**Geometry, computed (gas phase, Å, at the energy minimum)**

COC(=O)c1nc(NN(C)CO)cnc1OC, C9H14N4O4:

Rotational constants (GHz): 0.717, 0.252, 0.199

31
COC(=O)c1nc(NN(C)CO)cnc1OC C9H14N4O4
C 1.6187 2.6614 3.6333
O 1.2405 1.9420 2.4548
C 1.3884 0.6171 2.5586
O 1.8251 0.0576 3.5303
C 0.9227 -0.0845 1.3219
N -0.1599 0.3927 0.7208
C -0.6241 -0.2608 -0.3410
N -1.8156 0.2276 -0.8828
N -1.9990 -0.0303 -2.2586
C -1.4157 1.0281 -3.0761
C -3.4005 -0.2451 -2.5121
O -4.2289 0.8619 -2.2022
C 0.0243 -1.3931 -0.8283
N 1.1301 -1.8585 -0.2460
C 1.5810 -1.2234 0.8229
O 2.7011 -1.6384 1.4263
C 3.3196 -2.7974 0.8719
H 1.0235 2.3339 4.4815
H 1.4284 3.7043 3.4089
H 2.6707 2.4991 3.8534
H -1.9391 1.2050 -0.6323
H -1.8681 2.0037 -2.8719
H -0.3477 1.0770 -2.8740
H -1.5605 0.7849 -4.1267
H -3.5202 -0.4273 -3.5771
H -3.7067 -1.1222 -1.9448
H -4.3864 0.8503 -1.2561
H -0.3491 -1.9173 -1.6946
H 4.1865 -2.9793 1.4969
H 2.6415 -3.6473 0.9021
H 3.6195 -2.6216 -0.1590

COC(=O)c1nc(NO)c(S)c(NN)c1COC(F)(F)F, C9H11F3N4O4S:

Rotational constants (GHz): 0.337, 0.237, 0.171

32
COC(=O)c1nc(NO)c(S)c(NN)c1COC(F)(F)F C9H11F3N4O4S
C 0.1001 -2.7552 3.2818
O -0.0822 -2.2550 1.9504
C 0.6571 -1.1860 1.6670
O 1.4319 -0.6657 2.4296
C 0.4407 -0.7062 0.2608
N 0.4169 -1.6673 -0.6729
C 0.2637 -1.2936 -1.9321
N 0.2990 -2.3008 -2.8843
O 0.1727 -3.5947 -2.3391
C 0.1779 0.0490 -2.3362
S -0.0216 0.4501 -4.0442
C 0.2271 1.0366 -1.3546
N 0.1409 2.3800 -1.7088
N 1.1109 3.2063 -1.0731
C 0.3121 0.6469 0.0004
C 0.1240 1.6317 1.1243
O -0.8367 1.1200 2.0822
C -2.1062 1.4582 1.8413
F -2.8729 0.8654 2.7401
F -2.5255 1.0916 0.6232
F -2.3121 2.7800 1.9260
H 1.1366 -3.0428 3.4348
H -0.5553 -3.6142 3.3596
H -0.1720 -1.9920 4.0058
H -0.4131 -2.1885 -3.5962
H 0.2071 -3.4227 -1.3790
H 1.0377 -0.2506 -4.4784
H 0.1293 2.4875 -2.7156
H 1.9653 3.2218 -1.6191
H 0.7386 4.1450 -1.0392
H -0.2238 2.5859 0.7487
H 1.0320 1.7792 1.6968

COC(=O)c1nc(NOC(C)C)n(/C(S)=N/O)n1, C8H13N5O4S:

Rotational constants (GHz): 0.348, 0.298, 0.165

31
COC(=O)c1nc(NOC(C)C)n(/C(S)=N/O)n1 C8H13N5O4S
C -2.4437 0.7323 4.8058
O -1.3522 0.6293 3.8840
C -1.7201 0.2767 2.6483
O -2.8499 0.0580 2.3039
C -0.5497 0.1867 1.7371
N -0.6848 -0.1821 0.4348
C 0.5499 -0.1327 -0.0066
N 0.9535 -0.3226 -1.3013
O 0.1113 -1.1932 -2.0028
C -0.8172 -0.4360 -2.8096
C -0.0997 0.2434 -3.9553
C -1.8348 -1.4541 -3.2655
N 1.4009 0.2547 0.9989
C 2.7976 0.3893 0.9961
S 3.6154 0.8739 2.4565
N 3.3972 0.1370 -0.1073
O 4.7751 0.2980 0.0534
N 0.6739 0.4644 2.1343
H -2.9546 -0.2229 4.8922
H -1.9970 1.0173 5.7508
H -3.1510 1.4858 4.4695
H 1.9232 -0.5923 -1.3997
H -1.2907 0.2992 -2.1568
H 0.6771 0.9090 -3.5843
H 0.3535 -0.5020 -4.6091
H -0.8047 0.8342 -4.5393
H -2.3266 -1.9091 -2.4092
H -2.5856 -0.9711 -3.8885
H -1.3492 -2.2340 -3.8515
H 2.4673 0.9426 3.1477
H 5.1157 0.1203 -0.8264

COC(=O)c1nc(O/C=N/O)cnc1C(F)F, C8H7F2N3O4:

Rotational constants (GHz): 0.680, 0.278, 0.204

24
COC(=O)c1nc(O/C=N/O)cnc1C(F)F C8H7F2N3O4
C 1.2366 -0.1051 3.3949
O 0.7861 -0.2355 2.0380
C -0.2632 0.5209 1.7396
O -0.8110 1.2704 2.5092
C -0.6972 0.3443 0.3149
N 0.2503 -0.0217 -0.5604
C -0.1184 -0.1389 -1.8113
O 0.7653 -0.5008 -2.7700
C 2.0334 -0.8319 -2.3886
N 2.8521 -1.0425 -3.3316
O 4.0949 -1.3975 -2.7900
C -1.4321 0.1067 -2.2371
N -2.3634 0.4551 -1.3724
C -2.0090 0.5752 -0.0860
C -3.1109 0.9143 0.8988
F -3.2902 -0.1539 1.7264
F -4.2694 1.1190 0.2482
H 2.0776 -0.7816 3.4831
H 0.4399 -0.3825 4.0793
H 1.5400 0.9195 3.5910
H 2.2479 -0.8983 -1.3316
H 4.6277 -1.5281 -3.5765
H -1.7003 0.0127 -3.2801
H -2.8867 1.7803 1.5122